Electron affinities of radicals, computed (isolated molecules, 298.15 K, ±1.9 kJ/mol)

radical	anion	electron affinity (kJ/mol)
C=CCCCC[CH]C(C)=O	C=CCCCC[CH-]C(C)=O	167.6
C=CCC[CH]C=O	C=CCC[CH-]C=O	177.9
C=CCCC[CH]C=O	C=CCCC[CH-]C=O	179.4
C=CCCCCCC[O]	C=CCCCCCC[O-]	182.8
C=CCCC[O]	C=CCCC[O-]	186.3
[CH2]C(=O)CCCCCC=C	C=CCCCCCC([CH2-])=O	186.7
C=CCCCC[S]	C=CCCCC[S-]	203.8